Geometry, computed (gas phase, Å, at the energy minimum)

27
C11H14N2
H -1.414 1.608 -1.980
H 0.181 0.111 1.110
H 0.762 1.919 -0.453
C 1.754 1.276 2.010
H -3.764 0.980 -1.577
H 2.794 1.526 1.793
H 2.376 1.252 -0.674
C 1.229 0.344 0.903
C -2.978 0.260 -1.401
C -3.292 -1.021 -0.956
N 2.555 -1.918 0.974
C 1.334 0.988 -0.481
H 0.918 0.641 -2.555
C -1.652 0.612 -1.627
H 2.234 -0.074 3.463
C 0.814 0.099 -1.614
H 1.437 -0.793 -1.687
N 1.680 0.767 3.365
C -0.622 -0.306 -1.415
H -4.323 -1.297 -0.783
C -0.949 -1.586 -0.970
C -2.275 -1.943 -0.742
H -0.159 -2.308 -0.802
H 0.728 0.526 3.609
H 1.183 2.203 1.953
C 1.959 -0.927 0.940
H -2.511 -2.941 -0.402
SMILES: N#C[C@@H](CN)CCc1ccccc1

16
C6H5NO4
O 0.377 -1.708 -1.520
H -0.271 3.398 -1.061
C 0.023 2.437 -0.679
C -0.639 -1.158 1.842
O -0.807 -0.254 2.611
H -0.774 -2.218 2.070
C 0.004 0.346 0.052
N -0.238 -0.956 0.509
C 1.278 2.056 -0.342
O 1.288 0.776 0.115
C -0.819 1.310 -0.418
H 0.491 -2.529 -2.013
O -0.223 -3.206 0.050
H -1.882 1.226 -0.551
H 2.230 2.552 -0.363
C -0.040 -2.071 -0.301
SMILES: O=CN(C(=O)O)c1ccco1

9
C3H4F2
H -0.234 -1.510 -0.500
H 1.341 -1.375 1.396
C 0.034 -0.568 -0.041
C -0.604 0.640 -0.624
F -0.278 0.754 -1.941
F -1.959 0.527 -0.573
C 0.882 -0.491 0.980
H 1.138 0.460 1.426
H -0.320 1.564 -0.123
SMILES: C=CC(F)F

25
C7H15NOS
H 0.232 -1.051 -4.046
C 0.627 0.531 -2.354
H 0.123 1.772 2.696
H 2.371 0.596 2.577
H 0.987 -1.083 -0.401
C 1.912 -0.167 1.950
H -1.114 1.457 1.481
C -0.777 0.260 -1.853
C -2.257 -0.647 -0.182
H 1.345 0.755 -1.570
C 0.758 0.412 1.143
H 0.572 1.369 -3.041
C -0.308 1.003 2.055
H -2.403 -1.721 -0.312
H 1.555 -0.965 2.604
O -1.723 0.494 -2.593
H -0.161 -1.504 0.845
H 2.684 -0.585 1.303
S 1.275 -0.932 -3.216
H -2.984 -0.117 -0.786
H 1.144 1.219 0.512
H -0.734 0.232 2.700
C 0.195 -0.675 0.228
N -0.923 -0.257 -0.606
H -2.397 -0.398 0.868
SMILES: CC(C)CN(C)C(=O)CS